Conformers, computed (gas phase, atoms numbered as in the SMILES, hydrogens last, ±0.004 eV)

**CS[C@H](C#N)CN**

conformer: shape | ΔE (eV)
1: C1-S2-C3-C4 -54°; S2-C3-C6-N7 66°; C3-C6-N7-H14 -57° | 0.000
2: C1-S2-C3-C4 53°; S2-C3-C6-N7 -63°; C3-C6-N7-H14 -176° | 0.000
3: C1-S2-C3-C4 54°; S2-C3-C6-N7 -178°; C3-C6-N7-H14 -61° | 0.003
4: C1-S2-C3-C4 -58°; S2-C3-C6-N7 -180°; C3-C6-N7-H14 -61° | 0.013
5: C1-S2-C3-C4 -59°; S2-C3-C6-N7 -177°; C3-C6-N7-H14 168° | 0.020

**CSC[C@H](Br)C#N**

1: C1-S2-C3-C4 -91°; S2-C3-C4-Br5 -175° | 0.000
2: C1-S2-C3-C4 77°; S2-C3-C4-Br5 -174° | 0.042
3: C1-S2-C3-C4 93°; S2-C3-C4-Br5 65° | 0.080
4: C1-S2-C3-C4 -75°; S2-C3-C4-Br5 -66° | 0.081
5: C1-S2-C3-C4 101°; S2-C3-C4-Br5 -67° | 0.083

**CSC[C@H](C#N)C(C)C**

1: C1-S2-C3-C4 69°; S2-C3-C4-C5 -178°; C3-C4-C7-C8 -176° | 0.000
2: C1-S2-C3-C4 90°; S2-C3-C4-C5 -67°; C3-C4-C7-C8 63° | 0.008
3: C1-S2-C3-C4 173°; S2-C3-C4-C5 -179°; C3-C4-C7-C8 -178° | 0.014
4: C1-S2-C3-C4 -74°; S2-C3-C4-C5 -67°; C3-C4-C7-C8 -174° | 0.036
5: C1-S2-C3-C4 93°; S2-C3-C4-C5 -60°; C3-C4-C7-C8 -58° | 0.038

**CSC[C@H](C#N)CO**

1: C1-S2-C3-C4 77°; S2-C3-C4-C5 -170°; C3-C4-C7-O8 61°; C4-C7-O8-H17 70° | 0.000
2: C1-S2-C3-C4 -70°; S2-C3-C4-C5 -60°; C3-C4-C7-O8 61°; C4-C7-O8-H17 69° | 0.041
3: C1-S2-C3-C4 90°; S2-C3-C4-C5 -65°; C3-C4-C7-O8 -62°; C4-C7-O8-H17 -178° | 0.050
4: C1-S2-C3-C4 176°; S2-C3-C4-C5 -174°; C3-C4-C7-O8 180°; C4-C7-O8-H17 -67° | 0.055
5: C1-S2-C3-C4 77°; S2-C3-C4-C5 -171°; C3-C4-C7-O8 57°; C4-C7-O8-H17 178° | 0.059

**CSC[C@H](C#N)NC(C)=O**

1: C1-S2-C3-C4 -92°; S2-C3-C4-C5 66°; C3-C4-N7-C8 -87°; C4-N7-C8-C9 171° | 0.000
2: C1-S2-C3-C4 -77°; S2-C3-C4-C5 -69°; C3-C4-N7-C8 -81°; C4-N7-C8-C9 179° | 0.045
3: C1-S2-C3-C4 93°; S2-C3-C4-C5 -63°; C3-C4-N7-C8 -81°; C4-N7-C8-C9 179° | 0.054
4: C1-S2-C3-C4 99°; S2-C3-C4-C5 68°; C3-C4-N7-C8 -79°; C4-N7-C8-C9 175° | 0.063
5: C1-S2-C3-C4 100°; S2-C3-C4-C5 68°; C3-C4-N7-C8 -79°; C4-N7-C8-C9 175° | 0.070

**CSC[C@H](C#N)Oc1ccccc1**

1: C1-S2-C3-C4 93°; S2-C3-C4-C5 -63°; C3-C4-O7-C8 -164°; C4-O7-C8-C9 174° | 0.000
2: C1-S2-C3-C4 -82°; S2-C3-C4-C5 -170°; C3-C4-O7-C8 -167°; C4-O7-C8-C9 -4° | 0.004
3: C1-S2-C3-C4 -78°; S2-C3-C4-C5 -65°; C3-C4-O7-C8 -164°; C4-O7-C8-C9 -8° | 0.039
4: C1-S2-C3-C4 81°; S2-C3-C4-C5 57°; C3-C4-O7-C8 -164°; C4-O7-C8-C9 173° | 0.054
5: C1-S2-C3-C4 160°; S2-C3-C4-C5 -176°; C3-C4-O7-C8 -166°; C4-O7-C8-C9 175° | 0.073